## Computed geometry (gas phase, Å, at the energy minimum)

### O[C@H]([C@H]1CNc2ccncc21)N1CC[C@@H]2COS[C@H]2C1, C14H19N3O2S

39
C14H19N3O2S
O -2.4812 -0.9230 1.0848
C -1.0709 -0.7097 0.9766
C -0.7538 0.4245 1.9524
C -1.0034 -0.0253 3.4051
N 0.2971 -0.5749 3.8213
C 1.2755 0.0988 3.1070
C 2.6423 0.1825 3.3329
C 3.3828 0.9088 2.4041
N 2.8799 1.5187 1.3270
C 1.5570 1.4125 1.1301
C 0.7238 0.7240 1.9877
N -0.6175 -0.4432 -0.3614
C -0.5707 -1.6432 -1.1912
C 0.1725 -1.3915 -2.5019
C -0.5054 -0.2329 -3.2064
C 0.0452 0.3062 -4.5065
O -0.7365 1.4688 -4.7896
S -1.0695 2.3043 -3.3526
C -0.4828 0.9737 -2.2793
C -1.2865 0.6735 -1.0288
H -2.7009 -1.7448 0.6406
H -0.5377 -1.6045 1.3128
H -1.3735 1.2859 1.7105
H -1.7883 -0.7728 3.4721
H -1.2765 0.8387 4.0172
H 0.4478 -0.6815 4.8105
H 3.1217 -0.2820 4.1827
H 4.4521 1.0081 2.5412
H 1.1652 1.9113 0.2521
H -0.0685 -2.4235 -0.6191
H -1.5842 -2.0056 -1.4381
H 0.1466 -2.2961 -3.1115
H 1.2160 -1.1514 -2.2885
H -1.5546 -0.4917 -3.3883
H -0.0893 -0.3632 -5.3537
H 1.1034 0.5709 -4.4080
H 0.5486 1.1768 -1.9853
H -2.3243 0.4430 -1.3012
H -1.3012 1.5300 -0.3571

Rotational constants (GHz): 0.570, 0.190, 0.167

### O[C@H]([C@H]1CC[C@]23CCC[C@H]2CN[C@H]3C1)[C@@H]1CNc2n[nH]nc2C1, C17H27N5O

50
C17H27N5O
O -0.6800 -0.8650 2.7203
C 0.3106 -0.6329 1.7298
C -0.3287 -0.1880 0.4105
C -1.1820 1.0661 0.6492
C -1.8320 1.6094 -0.6266
C -0.7523 1.8950 -1.6606
C 0.1598 3.0750 -1.2150
C 0.2636 4.0388 -2.4048
C -1.0326 3.7978 -3.1736
C -1.1876 2.2834 -3.0939
C -0.1635 1.5212 -3.9930
N 0.7935 0.8090 -3.1215
C 0.0029 0.5872 -1.9155
C 0.7110 0.0412 -0.6979
C 1.2747 -1.8220 1.6025
C 0.6387 -3.0502 0.9390
N -0.4646 -3.5748 1.7596
C -0.0044 -3.8870 3.0373
N -0.5291 -4.7693 3.8764
N 0.2472 -4.6207 4.9523
N 1.2182 -3.7253 4.8689
C 1.0761 -3.2332 3.6402
C 1.8969 -2.1859 2.9702
H -1.1184 -1.6905 2.4794
H 0.8967 0.2102 2.1115
H -1.0043 -0.9869 0.0778
H -1.9381 0.8392 1.3984
H -0.5402 1.8402 1.0832
H -2.4105 2.5080 -0.3984
H -2.5317 0.8685 -1.0263
H 1.1416 2.7492 -0.8695
H -0.3110 3.5858 -0.3730
H 1.1178 3.7795 -3.0341
H 0.3961 5.0745 -2.0953
H -1.0062 4.1713 -4.1978
H -1.8655 4.2866 -2.6618
H -2.2041 1.9552 -3.3145
H -0.6828 0.7799 -4.6006
H 0.3684 2.1885 -4.6706
H 1.5560 1.4382 -2.8907
H -0.7604 -0.1527 -2.1961
H 1.2193 -0.8873 -0.9624
H 1.4792 0.7380 -0.3462
H 2.0869 -1.5039 0.9469
H 1.4135 -3.8123 0.7921
H 0.2378 -2.7871 -0.0377
H -0.9487 -4.3478 1.3267
H 0.0997 -5.1635 5.7815
H 2.9138 -2.5551 2.8276
H 1.9588 -1.2954 3.5962

Rotational constants (GHz): 0.884, 0.109, 0.107

### O[C@H]([C@H]1CNc2n[nH]nc2C1)[C@H]1CC[C@]23CCC[C@@H]2CN[C@H]3C1, C17H27N5O

50
C17H27N5O
O 1.8225 -0.2773 1.7750
C 0.6879 0.5792 1.6715
C -0.3858 0.1683 2.6796
C 0.1956 0.1862 4.0969
N -0.7434 -0.4258 5.0351
C -2.0014 0.1406 4.9457
N -2.9659 0.0860 5.8565
N -3.9653 0.7296 5.2446
N -3.7237 1.1893 4.0287
C -2.4606 0.8269 3.8120
C -1.6329 1.0650 2.5960
C 0.1835 0.6676 0.2278
C 1.2999 1.2801 -0.6594
C 1.1725 1.1329 -2.1957
C 0.7822 -0.3254 -2.4603
C 2.0557 -1.1615 -2.2385
C 2.7670 -0.9860 -3.6293
C 1.6833 -0.5097 -4.6601
C 0.4519 -0.8665 -3.8583
C -1.0578 -0.7526 -3.9748
N -1.3823 -1.3159 -2.6309
C -0.5775 -0.4536 -1.7578
C -0.4056 -0.6729 -0.2774
H 1.5587 -1.1506 1.4742
H 1.0683 1.5646 1.9598
H -0.6857 -0.8646 2.4711
H 0.4214 1.2273 4.3683
H 1.1230 -0.3785 4.1151
H -0.4011 -0.5029 5.9798
H -4.8538 0.8566 5.6900
H -2.2098 0.8516 1.6964
H -1.3277 2.1145 2.5411
H -0.6520 1.3733 0.2225
H 2.2440 0.8332 -0.3515
H 1.3725 2.3398 -0.4037
H 0.4221 1.8183 -2.5957
H 2.1308 1.4031 -2.6438
H 1.8117 -2.2089 -2.0597
H 2.6938 -0.8219 -1.4254
H 3.2075 -1.9279 -3.9520
H 3.5789 -0.2644 -3.5547
H 1.7656 0.5595 -4.8567
H 1.7691 -1.0389 -5.6074
H 0.5425 -1.9508 -3.7241
H -1.4890 -1.3690 -4.7603
H -1.4111 0.2810 -4.0857
H -2.3673 -1.2055 -2.4208
H -1.0159 0.5551 -1.8387
H -1.3517 -0.8730 0.2310
H 0.2554 -1.5255 -0.0960

Rotational constants (GHz): 0.674, 0.115, 0.105

### O[C@H](C1COCOC1)[C@H]1NCC[C@H]2CCN[C@@H]21, C12H22N2O3

39
C12H22N2O3
O 1.1846 0.5385 -1.9861
C 0.1151 0.9648 -1.1602
C 0.6858 1.9030 -0.1122
C -0.4050 2.5062 0.7642
O 0.1248 3.5044 1.6201
C 0.7673 4.5007 0.8752
O 1.8539 4.0129 0.1506
C 1.4225 3.0485 -0.7987
C -0.6521 -0.2539 -0.6331
N -1.0875 -0.9821 -1.8366
C -1.8371 -2.2180 -1.6054
C -0.9994 -3.2070 -0.8071
C -0.5935 -2.5148 0.4758
C 0.3405 -3.2089 1.4614
C 1.0392 -2.0208 2.1829
N 0.6145 -0.7716 1.5099
C 0.1731 -1.2253 0.1912
H 0.8371 -0.2129 -2.4829
H -0.6030 1.5404 -1.7707
H 1.3821 1.3549 0.5213
H -1.1911 2.9473 0.1320
H -0.8638 1.7665 1.4160
H 1.1473 5.2316 1.5808
H 0.0423 4.9599 0.1845
H 0.7558 3.5310 -1.5291
H 2.3061 2.6941 -1.3178
H -1.5093 0.0878 -0.0301
H -1.6493 -0.3576 -2.4028
H -2.7716 -2.0306 -1.0567
H -2.1021 -2.6277 -2.5795
H -0.1120 -3.4864 -1.3804
H -1.5770 -4.1128 -0.6163
H -1.5092 -2.2221 1.0080
H 1.0725 -3.8113 0.9215
H -0.1856 -3.8655 2.1522
H 0.7903 -1.9670 3.2405
H 2.1215 -2.1088 2.1031
H -0.1974 -0.4127 2.0020
H 1.0698 -1.4742 -0.3875

Rotational constants (GHz): 0.862, 0.282, 0.244

### O[C@H](C1COCOC1)[C@H]1NCC[C@@H]2CCN[C@H]21, C12H22N2O3

39
C12H22N2O3
O 0.4775 0.7241 -1.9613
C -0.3264 0.4155 -0.8308
C -1.7238 0.9409 -1.1448
C -2.8450 0.3194 -0.3047
O -3.2797 -0.8857 -0.9274
C -3.9800 -0.5966 -2.1124
O -3.4870 0.5501 -2.7477
C -2.0713 0.6202 -2.6089
C 0.3130 1.0544 0.4112
N -0.4960 0.8664 1.6231
C -0.4374 -0.4729 2.2115
C 0.9751 -1.0067 2.4680
C 1.7693 -0.8741 1.1858
C 3.2651 -1.1554 1.1988
C 3.7415 -0.4643 -0.0874
N 2.7106 0.5621 -0.3998
C 1.7416 0.5687 0.7072
H 1.4001 0.5513 -1.6998
H -0.3960 -0.6746 -0.7108
H -1.7289 2.0247 -1.0002
H -3.6817 1.0179 -0.2227
H -2.5182 0.0613 0.6939
H -5.0347 -0.3951 -1.9069
H -3.8710 -1.4815 -2.7463
H -1.6188 -0.3292 -2.9067
H -1.7261 1.3903 -3.2887
H 0.3334 2.1286 0.2069
H -0.2130 1.5477 2.3148
H -1.0155 -0.4493 3.1350
H -0.9512 -1.1627 1.5370
H 1.4576 -0.4256 3.2604
H 0.9250 -2.0444 2.8043
H 1.3063 -1.4976 0.4126
H 3.7140 -0.6880 2.0779
H 3.5106 -2.2156 1.2155
H 3.7986 -1.1752 -0.9114
H 4.7256 -0.0119 0.0301
H 3.1327 1.4724 -0.5166
H 2.1041 1.1904 1.5414

Rotational constants (GHz): 0.934, 0.286, 0.248

### O[C@H]([C@H]1CS[C@H]2CCCOC[C@@H]12)n1ccnn1, C11H17N3O2S

34
C11H17N3O2S
O 1.5832 -0.4349 -0.5597
C 1.4013 0.2263 0.6495
C 0.1021 1.0292 0.7804
C 0.0278 2.1989 -0.1956
S -0.5129 1.4792 -1.7701
C -1.5695 0.2200 -0.9597
C -1.4852 -1.0945 -1.7339
C -2.5995 -2.0739 -1.3677
C -2.4208 -2.7613 -0.0269
O -2.3474 -1.8680 1.0696
C -1.1122 -1.1871 1.1626
C -1.1763 0.2024 0.5452
N 2.5433 1.1303 0.8733
C 3.6533 1.2883 0.1238
C 4.3717 2.2457 0.7972
N 3.6800 2.6147 1.9049
N 2.5669 1.9319 1.9472
H 1.1652 0.0975 -1.2592
H 1.4471 -0.5259 1.4362
H 0.1063 1.4175 1.7998
H -0.6989 2.9343 0.1451
H 0.9830 2.6999 -0.3411
H -2.5964 0.5765 -1.0374
H -1.5713 -0.8563 -2.7961
H -0.5047 -1.5549 -1.5967
H -3.5592 -1.5515 -1.3777
H -2.6544 -2.8544 -2.1304
H -1.5194 -3.3855 -0.0465
H -3.2732 -3.4078 0.1759
H -0.8856 -1.0863 2.2263
H -0.3201 -1.7864 0.7043
H -1.9728 0.7310 1.0732
H 3.8253 0.7244 -0.7719
H 5.3237 2.6808 0.5559

Rotational constants (GHz): 0.938, 0.264, 0.241